**Computed bonds broken and formed (gas phase, 298.15 K, bond dissociation enthalpies in kJ/mol, ±3 kJ/mol)**

CC(=O)Oc1cc2cccc(CN)c2[nH]1 + F (hydrogen fluoride) → NCF + CC(=O)Oc1cc2ccccc2[nH]1
Broken: C-C in CC(=O)Oc1cc2cccc(CN)c2[nH]1 416, F-H in F (hydrogen fluoride) 570
Formed: C-F in NCF 475, C-H in CC(=O)Oc1cc2ccccc2[nH]1 476
ΔH = 986 - 951 = 35 kJ/mol